Reaction enthalpies from bond strengths, computed (gas phase, 298.15 K, bond dissociation enthalpies in kJ/mol, from a machine-learned potential, ±2 kJ/mol):

N#CC1NCCCS1 + OO -> OC1NCCCS1 + N#CO; broken C-C in N#CC1NCCCS1 445.5, O-O in OO 209.5; formed C-O in OC1NCCCS1 373.1, C-O in N#CO 491.9; ΔH 655.0 - 865.0 = -210.0 kJ/mol

OCC1CCN(Cl)C1 + ClCl -> OCCl + ClC1CCN(Cl)C1; broken C-C in OCC1CCN(Cl)C1 360.2, Cl-Cl in ClCl 242.0; formed C-Cl in OCCl 348.1, C-Cl in ClC1CCN(Cl)C1 343.7; ΔH 602.2 - 691.8 = -89.6 kJ/mol